**Computed geometry of FC(F)c1nnsn1, C2HF2N3S (isolated molecules, Å, at the energy minimum)**

9
FC(F)c1nnsn1 C2HF2N3S
F -1.8221 -1.1882 -0.1401
N 1.2107 1.7569 0.9997
N 0.3364 1.4054 0.1072
N 0.8147 -0.6557 0.9995
S 1.7222 0.4074 1.8010
C -0.8527 -0.5464 -0.8278
F -0.2363 -1.4562 -1.6126
C 0.1331 0.0588 0.1275
H -1.3059 0.2180 -1.4545

Rotational constants (GHz): 4.349, 1.124, 1.063